Calculated positions (Å) and forces (eV/Å, ±0.009), distorted molecules. Atoms in the order of the SMILES, hydrogens last

CSCC(=O)NCN(C)C

Energy above the relaxed shape: 0.253 eV

atom x y z Fx Fy Fz
C1 -2.351 2.792 -0.196 -0.007 0.019 -0.013
S2 -1.916 1.777 -1.619 0.005 -0.003 0.005
C3 -2.212 0.154 -0.900 -0.015 -0.026 -0.019
C4 -1.261 -0.306 0.199 0.038 0.044 -0.022
O5 -1.623 -1.154 0.996 -0.011 -0.035 0.029
N6 -0.031 0.255 0.197 -0.027 0.001 0.000
C7 1.003 -0.123 1.155 0.091 0.082 -0.013
N8 1.987 -1.059 0.675 -0.586 -0.459 0.593
C9 1.359 -2.375 0.392 3.368 1.819 -4.817
C10 2.771 -0.525 -0.421 -0.210 -0.332 -0.076
H11 -3.394 2.640 0.073 -0.005 -0.008 -0.001
H12 -1.712 2.562 0.653 0.009 -0.006 0.015
H13 -2.204 3.829 -0.484 0.000 0.002 -0.001
H14 -2.137 -0.562 -1.720 -0.004 0.017 0.015
H15 -3.223 0.092 -0.501 0.011 -0.001 -0.008
H16 0.143 0.964 -0.497 -0.002 -0.001 0.002
H17 1.518 0.784 1.467 -0.010 0.047 0.011
H18 0.488 -0.561 2.006 -0.013 0.013 0.020
H19 2.207 -3.048 0.106 -0.811 0.253 0.513
H20 0.819 -2.720 1.160 -1.922 -1.155 2.837
H21 0.750 -2.286 -0.554 0.103 -0.236 0.894
H22 3.581 -1.213 -0.655 0.018 -0.014 -0.009
H23 3.208 0.430 -0.130 -0.032 -0.022 0.046
H24 2.182 -0.376 -1.339 0.014 0.001 -0.001

CC(C)[C@@H]1NC(=O)[C@H]1S(C)(=O)=O

Energy above the relaxed shape: 0.947 eV

atom x y z Fx Fy Fz
C1 0.719 -2.204 -0.739 0.146 -0.100 0.157
C2 0.416 -1.620 0.635 -0.641 1.663 -0.828
C3 1.413 -1.905 1.664 -0.355 -7.297 0.317
C4 0.454 -0.108 0.563 -0.578 0.472 -0.607
N5 0.007 0.604 1.774 0.024 -0.035 0.024
C6 -0.987 1.306 1.165 0.002 -0.012 -0.072
O7 -1.747 2.165 1.524 -0.009 0.014 0.028
C8 -0.725 0.578 -0.171 -0.025 0.178 -0.031
S9 -0.215 1.655 -1.486 -0.101 -0.041 0.020
C10 -1.645 2.651 -1.742 0.013 -0.026 -0.052
O11 0.836 2.485 -0.975 0.052 0.026 0.019
O12 0.013 0.847 -2.649 0.008 -0.001 -0.009
H13 0.031 -1.835 -1.500 -0.016 0.028 0.059
H14 1.728 -1.935 -1.054 0.015 0.001 -0.013
H15 0.654 -3.292 -0.715 0.015 0.007 0.027
H16 -0.595 -1.909 0.941 0.159 -0.059 0.150
H17 1.191 -1.712 2.665 -0.328 1.114 1.369
H18 1.367 -3.208 1.754 0.213 3.157 -0.128
H19 2.424 -1.842 1.404 1.433 0.933 -0.448
H20 1.426 0.246 0.211 -0.021 -0.035 0.001
H21 0.480 0.795 2.643 -0.011 -0.010 -0.016
H22 -1.518 -0.078 -0.524 0.006 -0.008 -0.005
H23 -2.443 2.024 -2.132 0.011 0.018 0.013
H24 -1.920 3.108 -0.795 -0.002 0.009 0.021
H25 -1.357 3.401 -2.475 -0.010 0.005 0.001

OCBC(F)(F)F

Energy above the relaxed shape: 0.700 eV

atom x y z Fx Fy Fz
O1 0.146 0.630 -2.229 0.017 0.047 -0.052
C2 0.089 0.713 -0.816 0.019 -0.048 -0.022
B3 -0.058 -0.668 -0.142 -0.452 0.371 -0.176
C4 -0.113 -0.728 1.458 -5.946 4.328 -3.654
F5 -0.036 0.469 2.067 -0.391 1.122 0.217
F6 0.781 -1.379 1.882 7.821 -5.707 3.588
F7 -1.257 -1.297 1.880 -1.144 -0.062 0.121
H8 0.229 1.516 -2.583 0.001 -0.011 -0.008
H9 0.980 1.198 -0.390 0.007 0.017 -0.010
H10 -0.752 1.334 -0.469 0.012 -0.027 0.000
H11 -0.132 -1.699 -0.717 0.056 -0.031 -0.005

O=C1OC[C@@H](Cc2ccccc2)[C@@H]1C(F)F

Energy above the relaxed shape: 0.474 eV

atom x y z Fx Fy Fz
O1 1.340 -1.818 3.191 0.277 -0.808 1.551
C2 1.167 -1.710 2.032 -0.703 2.177 -1.871
O3 0.892 -2.670 1.153 0.232 -0.660 -0.410
C4 0.750 -2.121 -0.198 -1.939 -1.282 0.679
C5 1.369 -0.782 -0.182 2.154 0.316 0.086
C6 0.887 0.155 -1.279 -0.059 1.148 1.125
C7 -0.539 0.546 -1.075 -2.276 0.348 -0.927
C8 -1.626 -0.122 -1.735 2.473 -0.397 0.664
C9 -2.936 0.206 -1.546 -1.193 0.116 -0.064
C10 -3.291 1.311 -0.762 3.047 -0.706 -0.491
C11 -2.242 2.051 -0.194 -1.494 -0.503 -0.071
C12 -0.929 1.660 -0.326 0.990 0.038 -0.117
C13 1.153 -0.354 1.271 1.664 -0.073 -0.123
C14 2.220 0.587 1.848 -0.341 -0.909 1.040
F15 3.469 0.094 1.602 -0.228 0.200 -0.036
F16 2.136 1.803 1.266 0.051 0.203 -0.132
H17 1.166 -2.848 -0.878 0.310 -0.037 -0.113
H18 -0.345 -2.080 -0.382 0.577 0.065 0.059
H19 2.471 -0.957 -0.324 -0.820 0.357 0.161
H20 1.504 1.083 -1.222 -0.306 -0.753 -0.325
H21 0.984 -0.318 -2.234 0.301 -0.213 -0.638
H22 -1.352 -0.978 -2.338 -0.197 -0.031 -0.183
H23 -3.692 -0.414 -2.038 0.163 0.380 0.219
H24 -4.274 1.579 -0.657 -2.168 0.675 0.356
H25 -2.498 2.913 0.388 0.091 0.349 0.187
H26 -0.178 2.288 0.129 0.213 -0.015 0.112
H27 0.224 0.163 1.362 -0.900 0.055 0.363
H28 2.117 0.697 2.963 0.079 -0.040 -1.098

C=C(C)c1cccc(/C=C/CC(=O)O)c1

Energy above the relaxed shape: 4.556 eV

atom x y z Fx Fy Fz
C1 -1.891 0.925 -3.834 1.395 4.337 5.447
C2 -1.671 0.405 -2.584 1.645 -3.281 -3.929
C3 -1.597 -1.152 -2.537 -2.207 -0.152 1.957
C4 -1.077 1.087 -1.493 -1.483 0.111 2.595
C5 -1.570 2.339 -1.215 -0.733 3.208 -1.172
C6 -1.202 2.989 -0.012 -3.189 4.731 -2.481
C7 -0.408 2.440 0.836 5.218 -5.252 5.574
C8 0.092 0.972 0.743 -6.851 5.111 -7.541
C9 0.786 0.394 1.692 3.093 -2.139 5.131
C10 1.515 -0.695 1.697 1.615 -3.046 -7.225
C11 2.486 -1.363 2.577 -4.309 2.585 2.275
C12 2.222 -2.787 2.719 -2.362 -4.874 -1.304
O13 1.505 -3.597 1.992 3.411 3.990 3.421
O14 2.918 -3.207 3.823 -0.963 -1.123 -1.009
C15 -0.476 0.336 -0.426 1.741 3.482 1.007
H16 -2.220 0.494 -4.649 -1.514 -2.742 -3.595
H17 -1.819 2.045 -3.921 0.014 -1.149 -0.010
H18 -2.321 -1.522 -1.708 1.433 0.573 -0.806
H19 -2.138 -1.503 -3.385 0.119 -0.408 -1.026
H20 -0.640 -1.711 -2.407 -0.588 0.988 -0.212
H21 -2.184 3.000 -2.009 1.342 -1.984 1.914
H22 -1.553 4.109 0.243 0.639 -2.693 -0.922
H23 0.010 2.874 1.798 -0.946 0.092 -1.383
H24 0.800 0.831 2.631 -0.232 1.538 1.908
H25 1.571 -1.159 0.522 -0.145 0.825 3.148
H26 3.481 -1.226 2.401 2.621 0.561 -0.994
H27 2.268 -0.785 3.541 0.713 -1.400 -0.430
H28 2.726 -4.167 3.887 0.229 0.611 0.025
H29 -0.147 -0.609 -0.631 0.292 -2.504 -0.358

CS(=O)(=O)c1ccc(C(F)(F)F)cc1

Energy above the relaxed shape: 11.353 eV

atom x y z Fx Fy Fz
C1 -3.302 0.116 -0.235 -0.604 -3.100 -8.586
S2 -2.400 1.122 0.520 6.013 -4.082 13.239
O3 -2.694 0.806 2.030 0.888 0.427 -4.795
O4 -2.475 2.437 0.270 -0.564 7.228 -3.300
C5 -0.609 0.483 0.300 -7.540 -1.935 6.029
C6 0.109 0.936 -0.604 3.655 8.632 -10.965
C7 1.399 0.815 -1.017 -13.718 -17.280 33.855
C8 1.937 -0.422 -0.084 0.234 5.296 -5.207
C9 3.384 -0.820 -0.414 -7.582 -2.660 -0.609
F10 4.170 -0.274 0.328 5.271 3.686 3.265
F11 3.614 -0.810 -1.660 1.476 3.508 -4.784
F12 3.441 -2.087 -0.271 0.503 -5.675 3.013
C13 1.127 -0.953 0.863 3.766 -0.844 0.193
C14 -0.112 -0.442 1.139 -0.599 -3.787 5.002
H15 -4.264 0.290 0.037 -3.225 1.368 -0.241
H16 -2.922 0.127 -1.467 -1.796 -0.088 3.344
H17 -3.238 -0.831 0.150 1.210 -2.438 0.741
H18 -0.263 1.808 -1.334 -0.538 -1.709 1.719
H19 1.723 1.043 -1.648 15.211 11.131 -29.090
H20 1.768 -1.684 1.422 -1.731 0.277 0.186
H21 -0.465 -0.980 2.184 -0.330 2.044 -3.010

O=P(O)(O)CCl

Energy above the relaxed shape: 0.669 eV

atom x y z Fx Fy Fz
O1 -1.609 0.150 -1.073 3.127 0.443 3.097
P2 -0.499 0.217 -0.008 -2.897 -0.179 -0.655
O3 -0.857 -0.348 1.486 -3.617 1.018 -1.072
O4 0.121 1.661 0.341 -0.694 -1.115 -0.066
C5 0.932 -0.783 -0.307 1.280 1.984 0.666
Cl6 1.799 -0.200 -1.719 0.273 0.200 -0.323
H7 -1.910 -0.221 1.609 3.618 -0.483 -0.353
H8 0.019 2.176 -0.450 0.065 0.808 -0.553
H9 1.603 -0.820 0.552 -0.099 0.379 -0.033
H10 0.648 -1.735 -0.486 -1.058 -3.053 -0.708

C1=C[C@@H](C2CCC2)C1

Energy above the relaxed shape: 0.354 eV

atom x y z Fx Fy Fz
C1 1.140 2.502 0.817 -1.783 -0.044 0.736
C2 0.164 1.736 1.388 1.690 -0.324 -0.918
C3 0.640 0.459 0.639 0.168 0.859 1.648
C4 -0.361 -0.113 -0.259 0.028 -2.302 -1.124
C5 -1.494 -0.971 0.303 0.313 -1.983 0.062
C6 -1.316 -1.970 -0.920 -1.030 1.456 0.564
C7 0.040 -1.375 -1.147 1.183 0.265 2.131
C8 1.699 1.396 0.007 1.312 -0.915 -0.934
H9 1.347 3.557 0.881 0.197 0.080 -0.001
H10 -0.617 1.873 2.103 -0.333 0.270 0.300
H11 1.056 -0.324 1.303 -0.101 0.371 -0.276
H12 -0.771 0.601 -0.911 -0.517 1.268 -0.822
H13 -1.221 -1.497 1.241 0.085 0.372 -0.426
H14 -2.473 -0.578 0.439 -0.676 0.633 0.068
H15 -1.997 -1.713 -1.718 -0.267 0.217 -0.229
H16 -1.434 -3.006 -0.742 0.152 -1.049 0.310
H17 0.421 -1.239 -2.117 0.248 0.325 -1.333
H18 0.804 -1.939 -0.584 -0.214 0.132 -0.145
H19 1.613 1.435 -1.099 0.039 0.268 0.570
H20 2.747 1.127 0.254 -0.496 0.102 -0.179